A relaxed molecule, calculated positions (Å). Atoms in no particular order

Positions:
H1 2.691 1.775 3.071
C2 0.602 0.880 -0.729
C3 -2.404 -1.398 -0.580
H4 -2.843 -1.406 0.402
C5 -0.168 -0.142 -0.170
N6 2.825 1.791 2.075
C7 1.579 1.528 0.011
N8 -2.138 -1.691 -2.813
H9 2.164 2.318 -0.443
C10 -1.195 -0.835 -0.944
H11 3.077 2.710 1.752
N12 -1.093 -1.033 -2.281
C13 -2.941 -1.908 -1.777
H14 -0.308 -0.812 -2.865
C15 1.806 1.181 1.344
H16 1.208 -0.126 2.939
H17 -3.877 -2.417 -1.931
C18 1.035 0.163 1.911
H19 0.421 1.195 -1.748
C20 0.067 -0.486 1.163
H21 -0.508 -1.285 1.613

SMILES: Nc1ccc(-c2ccn[nH]2)cc1